# Calculated reaction enthalpies from bond strengths (gas phase, 298.15 K, bond dissociation enthalpies in kcal/mol, ±0.5 kcal/mol)

O=[N+]([O-])N1C=CNC=C1 + N (ammonia) → N[N+](=O)[O-] + C1=CNC=CN1; broken N-N in O=[N+]([O-])N1C=CNC=C1 14.1, N-H in N (ammonia) 107.2; formed N-N in N[N+](=O)[O-] 51.5, N-H in C1=CNC=CN1 62.5; ΔH 121.3 - 114.0 = 7.3 kcal/mol

C=C(C)CC(=S)OC + OO (hydrogen peroxide) → COC(=S)CO + C=C(C)O; broken C-C in C=C(C)CC(=S)OC 87.5, O-O in OO (hydrogen peroxide) 50.1; formed C-O in COC(=S)CO 85.0, C-O in C=C(C)O 109.7; ΔH 137.6 - 194.7 = -57.1 kcal/mol

C#CCC(=O)CF + [H][H] (hydrogen) → C#CC (propyne) + O=CCF; broken C-C in C#CCC(=O)CF 71.9, H-H in [H][H] (hydrogen) 104.1; formed C-H in C#CC (propyne) 91.5, C-H in O=CCF 90.0; ΔH 176.0 - 181.5 = -5.5 kcal/mol

O=C(CF)C[N+](=O)[O-] + S (hydrogen sulfide) → O=C(S)C[N+](=O)[O-] + CF (fluoromethane); broken C-C in O=C(CF)C[N+](=O)[O-] 84.0, S-H in S (hydrogen sulfide) 90.9; formed C-S in O=C(S)C[N+](=O)[O-] 73.5, C-H in CF (fluoromethane) 101.0; ΔH 174.9 - 174.5 = 0.4 kcal/mol

CCCC(N)C#N + N (ammonia) → N#CN + CCCCN; broken C-C in CCCC(N)C#N 113.2, N-H in N (ammonia) 107.2; formed C-N in N#CN 116.9, C-H in CCCCN 92.0; ΔH 220.4 - 208.9 = 11.5 kcal/mol

O=C(O)CO[N+](=O)[O-] + CCl (chloromethane) → COC(=O)CO[N+](=O)[O-] + Cl (hydrogen chloride); broken O-H in O=C(O)CO[N+](=O)[O-] 112.3, C-Cl in CCl (chloromethane) 83.6; formed O-C in COC(=O)CO[N+](=O)[O-] 90.9, H-Cl in Cl (hydrogen chloride) 103.0; ΔH 195.9 - 193.9 = 2.0 kcal/mol